Bond strengths (computed, gas phase, 298.15 K, machine-learned potential, ±1.8 kJ/mol):

C=CC=CB(O)O

bond	radicals formed	bond dissociation enthalpy (kJ/mol)
B-O	C=CC=C[B]O + [OH] (hydroxyl radical)	617.8
C-B	[CH]=CC=C + O[B]O	489.8
O-H	C=CC=CB([O])O + [H] (hydrogen atom)	483.7
C-C	[CH]=C (vinyl radical) + [CH]=CB(O)O	476.8
C-H	[CH]=CC=CB(O)O + [H] (hydrogen atom)	468.2
C-H	C=CC=[C]B(O)O + [H] (hydrogen atom)	441.9
C-H	C=C[C]=CB(O)O + [H] (hydrogen atom)	414.2
C-H	C=[C]C=CB(O)O + [H] (hydrogen atom)	412.0

C=CC=CBr

bond	radicals formed	bond dissociation enthalpy (kJ/mol)
C-C	[CH]=C (vinyl radical) + [CH]=CBr	481.4
C-H	[CH]=CC=CBr + [H] (hydrogen atom)	467.6
C-H	C=CC=[C]Br + [H] (hydrogen atom)	457.0
C-H	C=C[C]=CBr + [H] (hydrogen atom)	426.3
C-H	C=[C]C=CBr + [H] (hydrogen atom)	421.3
C-Br	[CH]=CC=C + [Br] (bromine atom)	339.7

C=CC=CC#N

bond	radicals formed	bond dissociation enthalpy (kJ/mol)
C-C	[CH]=CC=C + [C]#N	559.4
C-C	[CH]=C (vinyl radical) + [CH]=CC#N	499.9
C-H	[CH]=CC=CC#N + [H] (hydrogen atom)	468.3
C-H	C=CC=[C]C#N + [H] (hydrogen atom)	450.4
C-H	C=C[C]=CC#N + [H] (hydrogen atom)	439.2
C-H	C=[C]C=CC#N + [H] (hydrogen atom)	413.7